## Calculated geometry and vibrations (gas phase, Å, at the energy minimum)

### CC(=O)C[Si](C)(C)[C@H]1C[C@](Cl)(C(C)=O)C[C@@H]1NC(C)=O, C14H24ClNO3Si

Vibrational wavenumbers, cm⁻¹: 18, 21, 35, 49, 63, 68, 72, 88, 97, 100, 110, 126, 134, 136, 150, 161, 169, 178, 188, 196, 213, 240, 249, 265, 304, 326, 352, 379, 392, 425, 443, 487, 516, 530, 556, 565, 586, 613, 619, 654, 690, 696, 711, 728, 738, 744, 776, 805, 823, 838, 854, 870, 906, 946, 951, 967, 971, 1005, 1014, 1023, 1028, 1054, 1062, 1066, 1126, 1131, 1133, 1152, 1174, 1187, 1213, 1254, 1269, 1275, 1284, 1293, 1298, 1317, 1330, 1344, 1358, 1396, 1397, 1399, 1412, 1453, 1460, 1462, 1468, 1470, 1474, 1477, 1479, 1483, 1484, 1486, 1491, 1497, 1584, 1732, 1736, 1768, 3008, 3026, 3029, 3038, 3043, 3048, 3049, 3054, 3057, 3057, 3109, 3109, 3112, 3113, 3114, 3115, 3133, 3133, 3138, 3139, 3144, 3164, 3165, 3496
Zero-point energy: 228.0 kcal/mol
Entropy at 298.15 K (vibrations below 60 cm^-1 counted as 60): 709.5 J/(mol K)
Rotational constants (GHz): 0.337, 0.209, 0.175

44
C14H24ClNO3Si
C -4.01 1.42 0.21
C -2.97 0.33 0.32
O -2.75 -0.42 -0.62
C -2.22 0.22 1.60
Si -0.54 1.10 1.54
C 0.35 0.69 3.12
C -0.80 2.95 1.39
C 0.44 0.51 0.05
C 1.78 1.23 -0.12
C 2.52 0.40 -1.17
Cl 4.29 0.41 -0.86
C 2.31 0.94 -2.59
C 3.11 0.32 -3.70
O 1.49 1.81 -2.79
C 1.93 -1.03 -1.07
C 0.88 -0.95 0.05
N -0.23 -1.86 -0.12
C -0.08 -3.19 0.13
C -1.31 -4.03 -0.07
O 0.98 -3.66 0.50
H -3.60 2.36 0.57
H -4.85 1.16 0.85
H -4.34 1.52 -0.82
H -2.79 0.65 2.43
H -2.01 -0.82 1.81
H -0.21 1.04 3.99
H 0.49 -0.39 3.23
H 1.34 1.16 3.16
H -1.46 3.32 2.18
H -1.24 3.21 0.43
H 0.15 3.48 1.48
H -0.16 0.69 -0.85
H 2.35 1.19 0.81
H 1.69 2.27 -0.44
H 3.33 -0.73 -3.50
H 4.06 0.84 -3.78
H 2.56 0.43 -4.64
H 2.69 -1.78 -0.88
H 1.42 -1.29 -2.01
H 1.37 -1.20 0.99
H -1.12 -1.50 -0.43
H -2.17 -3.45 -0.41
H -1.55 -4.52 0.87
H -1.09 -4.80 -0.80

### CC(=O)C[Si](C)(C)[C@H]1C[C@@](Cl)(C(C)=O)C[C@@H]1NC(C)=O, C14H24ClNO3Si

Vibrational wavenumbers, cm⁻¹: 17, 23, 43, 47, 59, 70, 76, 86, 97, 103, 112, 120, 134, 138, 150, 156, 167, 170, 189, 193, 211, 215, 251, 300, 307, 312, 358, 375, 391, 417, 463, 476, 520, 528, 565, 579, 585, 611, 626, 649, 666, 692, 698, 701, 732, 754, 791, 815, 837, 851, 861, 864, 896, 934, 959, 969, 973, 983, 1018, 1026, 1036, 1053, 1063, 1071, 1112, 1128, 1134, 1151, 1176, 1189, 1216, 1248, 1268, 1274, 1284, 1293, 1298, 1310, 1327, 1348, 1362, 1395, 1397, 1398, 1411, 1453, 1460, 1463, 1469, 1470, 1470, 1474, 1477, 1482, 1484, 1487, 1489, 1497, 1581, 1729, 1734, 1768, 3013, 3025, 3027, 3029, 3042, 3046, 3050, 3055, 3055, 3067, 3108, 3109, 3110, 3112, 3114, 3115, 3122, 3130, 3136, 3140, 3146, 3164, 3164, 3504
Zero-point energy: 227.9 kcal/mol
Entropy at 298.15 K (vibrations below 60 cm^-1 counted as 60): 710.3 J/(mol K)
Rotational constants (GHz): 0.351, 0.208, 0.170

44
C14H24ClNO3Si
C -0.75 0.39 -4.46
C -0.61 0.88 -3.04
O -1.60 1.12 -2.37
C 0.77 1.02 -2.50
Si 1.28 -0.46 -1.43
C 1.20 -2.03 -2.45
C 3.01 -0.15 -0.82
C 0.08 -0.61 -0.00
C 0.37 -1.79 0.94
C -0.53 -1.51 2.14
Cl -2.21 -2.02 1.74
C -0.11 -2.25 3.42
C -1.03 -2.17 4.60
O 0.95 -2.83 3.46
C -0.47 0.02 2.32
C 0.02 0.58 0.96
N -0.82 1.64 0.44
C -0.86 2.84 1.06
C -1.73 3.89 0.40
O -0.25 3.05 2.10
H -0.43 1.17 -5.14
H -1.78 0.13 -4.67
H -0.10 -0.47 -4.63
H 1.50 1.14 -3.30
H 0.82 1.90 -1.85
H 0.19 -2.24 -2.78
H 1.84 -1.96 -3.34
H 1.55 -2.88 -1.87
H 3.71 -0.09 -1.66
H 3.35 -0.96 -0.17
H 3.08 0.78 -0.26
H -0.93 -0.76 -0.41
H 0.18 -2.77 0.51
H 1.40 -1.77 1.30
H -0.46 -2.38 5.50
H -1.82 -2.92 4.49
H -1.52 -1.20 4.67
H -1.44 0.43 2.59
H 0.23 0.28 3.11
H 1.02 1.00 1.12
H -1.27 1.51 -0.46
H -2.13 3.56 -0.56
H -2.55 4.13 1.07
H -1.13 4.79 0.26